# Calculated geometry (isolated molecules, Å, at the energy minimum)

22
C8H7N3O4
O -2.510 -0.194 0.275
O -0.615 2.553 1.453
O -0.196 -2.951 -0.888
O -3.157 1.859 0.941
C -2.254 0.905 0.695
H 2.098 -2.228 0.321
C 0.758 1.364 -2.555
H -0.180 -1.413 0.803
C 0.315 -0.818 -1.150
H -0.506 -3.650 -1.468
C -0.878 1.329 0.990
H -4.019 1.485 0.712
N 0.791 2.610 1.608
N -0.039 -1.886 -1.772
C 0.541 0.340 -1.957
H 2.703 -0.564 0.209
N 1.278 1.505 1.255
C 0.546 -0.741 0.347
C 1.964 -1.210 0.679
C 0.285 0.640 0.853
H 2.129 -1.186 1.754
H 0.947 2.252 -3.107
SMILES: C#C/C(=N/O)[C@@H](C)c1nnoc1C(=O)O

22
C8H7N3O4
O 0.072 -2.302 2.237
H -0.614 1.218 0.454
O 1.653 -0.642 3.604
C 1.059 -0.091 2.541
N -0.805 -2.925 1.318
N -1.141 -2.080 0.449
H -2.269 1.244 -1.396
C 0.312 2.556 -2.769
C -0.546 -0.863 0.697
H 2.193 0.052 4.006
C -0.746 0.333 -0.171
O 2.059 -0.364 -2.379
H -2.298 -0.526 -1.414
O 1.198 1.054 2.196
C 0.336 1.560 -2.089
H 0.311 3.426 -3.378
H -2.901 0.353 -0.006
C -2.145 0.351 -0.789
H 2.600 -1.156 -2.333
C 0.319 0.407 -1.246
C 0.200 -1.040 1.817
N 1.151 -0.564 -1.348
SMILES: C#C/C(=N\O)[C@@H](C)c1nnoc1C(=O)O